Calculated proton affinities of CSCOC(=O)C(N)CN (gas phase, 298.15 K, ±2 kJ/mol):

ion formed	atom	proton affinity (kJ/mol)
CSCOC(=O)C(N)C[NH3+]	N	963.6
CSCOC(=O)C([NH3+])CN	N	954.5
C[SH+]COC(=O)C(N)CN	S	822.4